Distorted molecules, calculated positions (Å), displacements from the relaxed shape (Å), forces (eV/Å, ±0.009) and work on the way back, half of force times distance (eV). Atoms in the order of the SMILES, hydrogens last

# COS(=O)(=O)c1cccc(C#N)c1

atom x y z dx dy dz Fx Fy Fz work
C1 1.553 -2.631 1.955 0.000 0.000 0.000 -0.007 -0.012 0.011 0.000
O2 0.859 -1.505 1.372 0.000 0.000 0.000 0.026 -0.011 0.035 0.000
S3 0.582 -1.641 -0.177 0.000 0.000 0.000 -0.116 -0.027 -0.018 0.000
O4 -0.333 -2.710 -0.393 0.000 0.000 0.000 -0.007 -0.092 -0.005 0.000
O5 1.823 -1.616 -0.875 0.000 0.000 0.000 -0.007 -0.004 0.018 0.000
C6 -0.246 -0.109 -0.399 0.000 0.000 0.000 1.516 0.771 -0.317 0.000
C7 -1.630 -0.061 -0.273 0.000 0.000 0.000 0.250 0.212 -0.065 0.000
C8 -2.281 1.154 -0.449 0.000 0.000 0.000 -0.052 0.030 -0.013 0.000
C9 -1.555 2.298 -0.749 0.000 0.000 0.000 0.228 -0.259 0.031 0.000
C10 -0.165 2.230 -0.879 0.000 0.000 0.000 1.422 -0.923 0.033 0.000
C11 0.579 3.415 -1.193 0.000 0.000 0.000 -0.086 0.184 -0.031 0.000
N12 1.174 4.377 -1.444 0.000 0.000 0.000 0.008 -0.029 0.005 0.000
C13 0.588 1.013 -0.716 0.086 -0.005 -0.009 -7.099 0.394 0.727 0.310
H14 2.516 -2.763 1.469 0.000 0.000 0.000 0.004 -0.001 -0.008 0.000
H15 0.946 -3.527 1.859 0.000 0.000 0.000 0.008 0.008 -0.005 0.000
H16 1.686 -2.370 2.997 0.000 0.000 0.000 -0.001 0.000 0.008 0.000
H17 -2.175 -0.966 -0.052 0.000 0.000 0.000 0.038 -0.023 0.000 0.000
H18 -3.355 1.207 -0.359 0.000 0.000 0.000 0.001 0.001 0.004 0.000
H19 -2.054 3.246 -0.888 0.000 0.000 0.000 0.041 0.006 -0.008 0.000
H20 1.574 0.951 -0.817 0.000 0.000 0.000 3.834 -0.230 -0.403 0.000

Sum of the work: 0.310 eV. Energy above the relaxed shape: 0.298 eV

# CN(C)[C@@H]1CC[C@H](C)CC1

atom x y z dx dy dz Fx Fy Fz work
C1 -1.693 -1.273 0.524 0.000 0.063 0.005 -0.769 -4.021 0.237 0.126
N2 -1.723 -0.044 1.136 -0.056 0.010 -0.063 2.026 2.489 1.366 0.087
C3 -1.807 -0.238 2.541 0.028 0.027 -0.084 -2.052 -3.500 1.313 0.131
C4 -0.508 0.816 0.913 0.007 0.003 0.000 0.854 -0.027 -0.881 -0.003
C5 -0.559 1.536 -0.452 0.063 0.023 -0.003 -4.265 -0.818 1.030 0.145
C6 0.000 0.770 -1.605 0.003 -0.012 0.033 0.378 0.300 -2.562 0.044
C7 1.460 0.323 -1.375 0.030 -0.021 -0.024 -0.447 1.831 0.219 0.029
C8 2.056 -0.363 -2.585 0.017 0.008 -0.039 -1.172 -3.333 2.399 0.070
C9 1.461 -0.552 -0.133 0.013 -0.014 -0.025 0.976 2.164 -0.651 0.001
C10 0.921 0.165 1.030 0.043 -0.020 -0.082 -1.879 -0.765 4.198 0.205
H11 -0.890 -2.016 0.835 0.014 0.006 -0.021 -0.501 0.864 0.074 0.002
H12 -2.660 -1.815 0.715 -0.008 0.000 -0.001 0.758 0.473 0.001 0.003
H13 -1.636 -1.216 -0.510 -0.034 -0.014 0.045 0.203 0.339 -2.001 0.051
H14 -1.040 -0.847 3.085 -0.018 0.003 0.004 0.073 0.196 -0.913 0.002
H15 -1.892 0.623 3.082 0.004 -0.072 -0.055 -0.117 2.618 1.057 0.124
H16 -2.772 -0.806 2.791 -0.006 -0.002 -0.007 1.112 0.633 -0.513 0.002
H17 -0.529 1.562 1.724 0.080 -0.043 0.064 -0.246 -0.166 -0.456 0.021
H18 -1.729 1.773 -0.563 -0.056 0.034 0.070 2.416 -0.435 -0.222 0.083
H19 -0.111 2.474 -0.337 -0.009 0.002 0.018 0.993 1.404 -0.021 0.003
H20 -0.613 -0.105 -1.934 -0.026 -0.004 -0.025 0.398 0.514 0.575 0.013
H21 -0.017 1.441 -2.528 0.005 0.002 -0.018 0.014 -0.665 1.031 0.010
H22 2.063 1.304 -1.187 0.041 0.062 -0.049 -0.814 -1.578 -0.039 0.065
H23 2.040 0.268 -3.392 0.010 0.006 0.041 0.000 1.297 -2.156 0.040
H24 1.379 -1.333 -2.779 -0.094 -0.056 -0.004 1.749 1.949 0.115 0.137
H25 3.090 -0.639 -2.312 0.019 0.026 0.037 -0.449 -0.209 -0.513 0.016
H26 0.930 -1.407 -0.291 0.051 0.039 0.031 -1.565 -2.412 -0.790 0.099
H27 2.455 -0.841 0.020 -0.015 0.013 -0.086 1.591 -0.543 0.595 0.041
H28 1.571 0.942 1.378 0.002 -0.050 0.004 0.524 0.772 -0.261 0.019
H29 0.872 -0.464 2.045 0.013 0.021 0.070 0.209 0.630 -2.230 0.070

Sum of the work: 1.636 eV. Energy above the relaxed shape: 1.654 eV

# N#C[C@H]([SiH3])CC=O

atom x y z dx dy dz Fx Fy Fz work
N1 -1.575 0.419 2.801 -0.223 0.147 -0.034 4.907 -4.495 -8.115 0.740
C2 -0.955 -0.104 1.760 -0.024 -0.092 -0.035 -4.639 5.373 8.512 0.340
C3 -0.298 -0.227 0.438 0.065 0.111 -0.056 -2.297 -3.595 3.342 0.368
Si4 1.462 -0.495 0.664 -0.042 0.129 -0.040 -0.491 -7.915 -1.852 0.463
C5 -0.637 0.841 -0.406 0.047 0.081 0.121 -3.502 0.372 -4.934 0.366
C6 -0.752 0.225 -2.041 -0.226 -0.063 -0.093 0.922 6.845 8.530 0.716
O7 -0.455 -0.803 -2.300 -0.171 0.050 -0.045 1.585 -10.353 -2.908 0.329
H8 -0.849 -1.174 0.173 -0.044 0.101 0.023 1.101 0.417 -0.746 0.012
H9 2.065 -0.771 -0.696 -0.041 0.087 -0.078 -0.298 0.043 0.506 0.012
H10 1.753 -1.785 1.682 0.037 -0.007 0.091 -0.589 1.634 -1.527 0.086
H11 2.148 0.412 1.182 0.078 -0.187 -0.120 3.280 5.480 2.851 0.556
H12 -0.014 1.696 -0.334 0.051 0.045 0.048 0.347 0.954 -0.323 -0.023
H13 -1.723 1.081 -0.440 -0.006 -0.024 -0.017 0.620 0.511 1.001 0.017
H14 -0.705 1.042 -2.557 -0.038 -0.020 0.163 -0.944 4.727 -4.341 0.383

Sum of the work: 4.364 eV. Energy above the relaxed shape: 4.556 eV

# C[S@](=O)[C@@H](CC=O)Cc1cccs1

atom x y z dx dy dz Fx Fy Fz work
C1 1.883 -0.969 0.224 -0.154 0.090 -0.064 6.256 -0.357 1.454 0.544
S2 0.385 -1.857 0.406 -0.042 -0.016 -0.010 3.566 -5.077 2.528 0.047
O3 0.622 -3.125 -0.405 0.058 0.030 -0.138 -0.012 0.595 1.184 0.073
C4 -0.413 -0.979 -0.632 0.069 -0.247 0.113 -5.654 9.088 -5.393 1.622
C5 -1.598 -1.616 -1.449 -0.137 -0.025 0.072 3.633 -2.519 -1.259 0.263
C6 -1.839 -0.918 -2.754 0.130 0.001 0.013 -0.509 3.013 1.463 0.022
O7 -1.446 0.198 -3.057 0.160 0.034 0.101 1.083 -0.469 0.289 -0.093
C8 -1.006 0.421 0.048 0.188 0.038 0.022 -6.409 -0.437 -0.782 0.619
C9 -0.127 1.442 0.718 0.144 0.152 -0.058 -6.613 -9.935 7.688 1.454
C10 0.065 1.148 2.169 0.048 -0.133 0.056 7.198 8.598 -10.722 0.699
C11 1.028 2.116 2.521 0.004 -0.104 0.049 1.078 0.453 0.595 0.007
C12 1.655 2.917 1.659 0.173 -0.009 0.261 -1.441 -0.319 -5.126 0.792
S13 0.699 2.366 -0.081 0.012 -0.094 -0.034 7.039 7.417 -2.563 0.263
H14 2.104 0.060 0.600 0.113 0.094 -0.046 -1.285 -0.609 -0.092 0.099
H15 2.338 -0.982 -0.835 -0.011 0.123 -0.081 -1.233 -0.453 1.403 0.078
H16 2.812 -1.561 0.956 0.102 0.087 0.049 -2.917 1.221 -2.165 0.149
H17 0.204 -0.343 -1.354 -0.043 -0.037 0.082 -0.235 -1.959 0.155 -0.048
H18 -0.904 -2.512 -1.913 0.084 0.021 -0.097 -2.108 1.024 1.222 0.137
H19 -2.510 -2.032 -0.948 -0.185 -0.157 -0.036 1.008 0.476 -0.367 0.124
H20 -2.590 -1.227 -3.409 0.124 0.272 -0.071 -1.267 -1.941 -1.021 0.306
H21 -1.920 0.029 0.715 -0.033 0.096 -0.025 2.382 0.834 -0.374 -0.005
H22 -1.921 1.027 -0.734 -0.135 0.073 -0.044 3.409 -1.788 1.442 0.327
H23 -0.439 0.732 2.780 0.029 0.118 -0.029 -6.716 -5.913 7.163 0.550
H24 1.475 2.361 3.430 0.088 -0.006 -0.048 0.007 -0.448 2.398 0.056
H25 2.352 3.729 1.450 0.127 0.025 0.070 -0.262 -0.494 0.878 -0.008

Sum of the work: 8.078 eV. Energy above the relaxed shape: 8.208 eV

# O=C(/C=C/C1CCC1)OC[SiH3]

atom x y z dx dy dz Fx Fy Fz work
O1 1.558 -0.678 -1.679 -0.031 0.014 -0.024 0.169 0.376 0.278 0.003
C2 1.069 0.322 -1.186 0.016 0.032 0.018 0.890 -1.465 -1.992 0.034
C3 0.100 0.312 -0.151 0.035 -0.007 -0.042 -2.077 -0.702 2.906 0.095
C4 -0.326 -0.837 0.503 0.005 -0.024 0.023 0.881 2.380 -1.635 0.045
C5 -1.332 -0.877 1.592 -0.022 0.017 0.003 1.090 -1.130 -0.328 0.022
C6 -0.901 -1.734 2.841 0.019 -0.034 -0.015 -1.332 1.891 0.827 0.051
C7 -2.374 -2.210 2.924 0.003 -0.007 -0.008 -0.118 0.352 -0.081 0.001
C8 -2.512 -1.859 1.424 0.005 -0.003 -0.011 -0.265 0.304 0.700 0.005
O9 1.313 1.549 -1.676 0.015 0.009 -0.021 -0.396 0.400 0.804 0.010
C10 2.252 1.621 -2.730 -0.015 0.002 -0.014 1.503 0.212 0.154 0.012
Si11 2.458 3.462 -3.182 0.023 0.032 0.010 -1.155 -1.064 -1.077 0.036
H12 -0.284 1.293 0.142 0.030 0.007 -0.048 -0.005 -0.362 -0.006 0.001
H13 0.140 -1.741 0.134 0.044 0.005 0.011 -0.145 -0.330 0.200 0.003
H14 -1.652 0.111 1.868 0.004 0.010 -0.001 -0.184 0.372 0.177 -0.001
H15 -0.244 -2.512 2.565 -0.005 -0.002 -0.030 0.729 -0.854 -0.330 -0.004
H16 -0.506 -1.165 3.702 0.007 -0.019 0.004 -0.067 -0.391 -0.445 -0.003
H17 -2.555 -3.226 3.219 -0.008 0.007 -0.016 -0.075 -0.450 0.118 0.002
H18 -3.013 -1.551 3.536 -0.024 -0.005 -0.012 0.440 -0.167 -0.182 0.004
H19 -2.245 -2.701 0.812 0.002 0.005 0.005 0.220 -0.330 -0.354 0.001
H20 -3.456 -1.455 1.087 -0.002 -0.022 0.007 -0.187 0.117 -0.133 0.002
H21 3.236 1.183 -2.398 0.021 -0.015 -0.021 -0.874 0.350 -0.286 0.009
H22 1.918 1.019 -3.563 -0.021 0.011 -0.004 -0.075 -0.127 -0.312 -0.001
H23 3.471 3.514 -4.244 0.001 -0.018 -0.004 0.133 0.134 -0.049 0.001
H24 1.136 3.949 -3.708 -0.016 0.015 0.007 0.474 -0.099 0.116 0.004
H25 2.799 4.245 -2.052 -0.040 0.022 -0.034 0.426 0.582 0.931 0.018

Sum of the work: 0.351 eV. Energy above the relaxed shape: 0.352 eV